Geometry (computed, gas phase, Å, at the energy minimum):

CC(=O)c1cnnn1C, C5H7N3O:

Rotational constants (GHz): 2.811, 1.551, 1.012

16
CC(=O)c1cnnn1C C5H7N3O
H 3.1326 0.0019 -0.9283
C -1.3716 1.6082 1.0565
C -0.1780 -0.3315 -0.0817
N -1.9586 -1.6628 -0.0773
C 1.1476 0.2854 -0.2305
N -2.3078 -0.5293 0.4814
C 2.2053 -0.5596 -0.8861
N -1.2494 0.2795 0.4858
H -2.3943 1.6954 1.4073
O 1.3649 1.4164 0.1594
H -1.1564 2.3572 0.3014
H 1.8929 -0.8365 -1.8928
C -0.6598 -1.5763 -0.4344
H -0.6698 1.7247 1.8756
H -0.1511 -2.3927 -0.9146
H 2.3535 -1.4799 -0.3217

C=C(CO/C=C/C(=O)O)c1ccc(C#N)cc1, C13H11NO3:

Rotational constants (GHz): 0.911, 0.179, 0.157

28
C=C(CO/C=C/C(=O)O)c1ccc(C#N)cc1 C13H11NO3
H 0.8745 -0.4950 -1.4093
H -1.4405 -1.6208 4.3040
H -0.7310 2.7144 -1.6294
H -0.5987 -0.8513 -2.3236
C -0.3346 1.7497 -1.9139
O 1.4861 2.5547 -4.8609
C -0.3364 -1.1182 1.1241
C 0.3342 -0.5328 3.7781
C 1.1351 -0.0654 2.7363
H -1.6213 -3.3061 0.1332
C 0.7033 2.8325 -3.7935
H -2.0463 -2.1093 1.9673
O -0.7012 0.7850 -1.0644
C -0.2180 -0.5257 -1.3544
H -1.5988 -2.7750 -1.6342
N 0.9590 0.0033 6.2361
O 0.3069 3.9482 -3.5591
C 0.4289 1.6248 -3.0102
H 2.0138 0.5220 2.9588
H 0.8495 0.6940 -3.3525
C -0.6813 -1.4536 -0.2743
C 0.7944 -0.3524 1.4233
H 1.6151 3.3948 -5.3183
H 1.4220 0.0254 0.6293
C -1.3417 -2.5691 -0.6052
C -1.1404 -1.5603 2.1799
C -0.8114 -1.2791 3.4953
C 0.6789 -0.2345 5.1377

C=C(CO/C=C\C(=O)O)c1ccc(C#N)cc1, C13H11NO3:

Rotational constants (GHz): 0.670, 0.276, 0.208

28
C=C(CO/C=C\C(=O)O)c1ccc(C#N)cc1 C13H11NO3
H -2.2819 -1.5028 1.8407
C -2.5001 -0.7826 1.0650
H -3.0096 0.9931 -0.6839
H 2.0888 -0.8831 -4.6004
H 1.2615 -0.1704 4.3057
C -0.7167 -0.9018 -3.1971
C 2.1258 0.6341 1.1244
H -1.1016 -1.7496 -3.7396
C -1.5159 -0.3043 -2.3018
H 0.7889 0.7630 -0.5321
C -1.5949 0.1172 0.6623
H -2.5078 -0.6983 -2.1021
O -1.1790 0.8060 -1.6364
C -0.0956 -0.0434 2.6477
C 2.2681 0.3613 2.4843
C 3.5597 0.4332 3.1037
H -0.9625 -0.2779 3.2491
O 1.1868 -1.2075 -4.4872
C 0.6590 -0.4819 -3.4740
H -1.7029 2.0913 -0.1909
C 1.1495 0.0241 3.2492
C -0.2521 0.2159 1.2808
C -1.9444 1.0643 -0.4534
C 0.8743 0.5676 0.5273
H 2.9926 0.8938 0.5345
O 1.2924 0.3715 -2.9005
H -3.4825 -0.8219 0.6147
N 4.6001 0.4891 3.6099

CCO[C@@H]1c2nnsc2OC[C@@H](O)[C@]1(O)Br, C8H11BrN2O4S:

Rotational constants (GHz): 0.575, 0.284, 0.235

27
CCO[C@@H]1c2nnsc2OC[C@@H](O)[C@]1(O)Br C8H11BrN2O4S
S 2.3058 0.8539 2.7782
C 0.9899 0.7498 1.7053
H 0.8949 -2.5818 -1.3794
O 0.4986 2.1357 -1.4409
C -0.5284 -3.4995 -0.0388
H -2.5869 2.1895 -1.4749
H -0.1978 2.8527 0.9756
H 1.2847 -0.3136 -1.5120
H -0.0885 2.8916 -1.5723
O -0.2650 1.0846 2.0488
H -1.3472 -3.5048 -0.7553
C -1.4027 1.4445 -0.1351
N 3.3835 0.2634 1.6209
C 1.4536 0.2786 0.5027
O -0.2285 -1.1765 -0.3817
H 1.2855 -2.3921 0.3362
C -0.8868 2.0310 1.1753
O -2.1467 2.5187 -0.6831
C 0.6090 -0.0862 -0.6820
H -0.0423 -4.4734 -0.0571
H -2.0187 0.5677 0.0638
H -0.9374 -3.3343 0.9559
Br -1.2476 0.4263 -2.7685
C 0.4645 -2.4202 -0.3861
C -0.2907 1.0634 -1.1191
N 2.7912 0.0242 0.5018
H -1.7463 2.4068 1.7217

CCO[C@@H]1c2nnsc2OC[C@H](O)[C@]1(O)Br, C8H11BrN2O4S:

Rotational constants (GHz): 0.432, 0.384, 0.272

27
CCO[C@@H]1c2nnsc2OC[C@H](O)[C@]1(O)Br C8H11BrN2O4S
Br -1.4864 2.1185 -0.2619
O 1.2038 2.8506 -1.8995
C -0.9182 -2.4262 -0.1240
H -2.1730 -4.1543 -0.2275
N -0.2908 -0.2248 3.5333
O 2.2081 1.4619 1.2789
N -0.5842 -0.5374 2.3161
O -0.2750 0.6357 -2.2527
H -0.9701 -0.0357 -2.2152
C 0.0764 -0.2775 -0.0832
O -1.0673 -1.0281 -0.3785
C 1.2959 1.7866 -0.9881
H -2.5643 -2.9089 -1.4191
H 0.7169 2.5361 -2.6671
H 0.9711 -0.8089 -0.4421
C -0.0092 0.9895 -0.9425
C 1.2274 0.7973 1.9185
C 0.2393 0.0101 1.3827
C 1.7478 2.4209 0.3139
H 2.0597 1.0651 -1.3070
H -0.6177 -2.5740 0.9137
H 2.6082 3.0451 0.0932
H 0.9536 3.0308 0.7426
C -2.2485 -3.0805 -0.3916
H -0.1365 -2.8233 -0.7803
S 1.0364 0.8085 3.6086
H -3.0037 -2.6769 0.2786

CN(C)c1c(CS[C@@H]2CCOCCO2)[nH]c2c1O[C@@H](N)C[C@@H]2Br, C15H24BrN3O3S:

Rotational constants (GHz): 0.271, 0.118, 0.106

47
CN(C)c1c(CS[C@@H]2CCOCCO2)[nH]c2c1O[C@@H](N)C[C@@H]2Br C15H24BrN3O3S
C 2.5718 -0.8184 -0.9612
H 3.8069 -1.8524 0.4341
O 1.9823 -1.0109 -2.2322
H 0.1913 -1.4452 -1.3118
H -2.1640 2.7265 -2.8465
C -0.6456 1.2961 -0.2689
C -1.1828 1.0750 1.0330
H -2.6610 2.1157 2.9545
H 0.4615 0.1758 3.7715
C 1.7469 1.7801 -1.1185
H 0.2391 -1.5959 -3.0778
N 1.0002 1.3867 1.2391
H 2.0564 2.8266 -1.1053
C -1.7818 2.7073 -1.8260
H 1.7855 -0.8786 -0.2041
H -2.6769 0.3679 -2.7232
H 1.3319 1.5551 -2.0992
H 0.1620 -3.8127 -1.8786
H -0.9588 3.4148 -1.7501
H 1.9284 1.4443 1.6188
C 3.6591 -1.8394 -0.6462
H -3.2391 0.6002 -1.0546
C 3.2880 -3.2292 -1.1520
H 4.6053 -1.5468 -1.1076
C -2.7376 1.0411 2.7701
C -2.3653 0.3838 -1.6790
H 3.8847 -3.9781 -0.6322
H -1.9926 -0.6034 -1.4140
N -4.0515 0.6023 3.0870
C 0.7942 -1.7863 -2.1590
N -1.3002 1.3649 -1.5221
H -2.5829 3.0280 -1.1462
H -4.7368 1.1101 2.5456
C 1.0929 -3.2655 -2.0312
C -1.7026 0.3012 3.6038
C 0.7137 1.4914 -0.0913
Br -0.0147 2.4959 4.4568
H -4.1565 -0.3813 2.8765
O 1.9258 -3.5608 -0.9254
O -2.4837 0.8375 1.3545
C -0.1489 1.1082 1.9403
H -1.7183 -0.7541 3.3139
H 1.5623 -3.6278 -2.9515
H -1.9748 0.3769 4.6529
C -0.2975 0.8380 3.3660
H 3.5044 -3.3028 -2.2201
S 3.2795 0.8381 -0.8825